Computed reaction energies (isolated molecules, 298.15 K, ±0.5 kcal/mol)

| reaction | reaction enthalpy (kcal/mol) |
| --- | --- |
| [O-][O+]=CC1CC1 + hydrogen, [H][H] -> CC(C)C=[O+][O-] | -36.3 |
| [O-][O+]=CC1CC1 + chlorine, ClCl -> [O-][O+]=CC1CC1Cl + hydrogen chloride, Cl | -27.2 |
| CC(C)(O)CS(C)(=O)=O -> CC(C)=CS(C)(=O)=O + water, O | 15.1 |
| CC(C)(O)CS(C)(=O)=O + chlorine, ClCl -> CC(O)(CCl)CS(C)(=O)=O + hydrogen chloride, Cl | -27.8 |
| CCc1cocc1CC + methane, C -> ethane, CC + CCc1cocc1C | 2.4 |
| CCc1cocc1CC + chlorine, ClCl -> CCc1cocc1CCCl + hydrogen chloride, Cl | -28.8 |
| C=C=CCC + hydrogen bromide, Br -> CCC=CCBr | -27.3 |
| C=C=CCC + water, O -> CCC=CCO | -18.6 |